Calculated forces (eV/Å, ±0.009) and positions (Å), a distorted molecule. Atoms in the order of the SMILES, hydrogens last

N#CCSC(=O)CC#N:

Energy above the relaxed shape: 0.236 eV

13
forces, positions
N 0.075 -1.968 1.116 -1.268 -3.274 0.075
C -0.073 2.056 -1.106 -1.306 -2.299 -0.511
C -1.876 -0.403 0.655 -1.361 -1.016 -1.216
S -0.083 0.258 -0.040 -1.039 0.357 -0.099
C -2.453 0.626 0.448 0.743 0.187 -0.065
O 1.539 -0.885 -0.657 1.270 -0.651 -0.708
C 0.518 1.452 0.733 1.398 1.134 0.879
C 1.784 -3.329 -1.652 0.604 2.285 1.412
N -1.621 2.278 1.053 -0.062 3.117 1.791
H 0.834 0.184 -0.970 -0.666 -1.035 -2.005
H 0.981 0.002 0.350 -2.400 -0.884 -1.619
H 0.302 0.059 -0.210 2.270 1.546 0.392
H 0.074 -0.328 0.279 1.771 0.577 1.725